**Conformers (computed, isolated molecules, atoms numbered as in the SMILES, hydrogens last, ±0.4 kJ/mol)**

**N[C@H](CO)CCl**

| conformer | shape | energy above the lowest (kJ/mol) |
| --- | --- | --- |
| 1 | H7-N1-C2-C3 168°; N1-C2-C3-O4 -55°; C2-C3-O4-H12 42°; N1-C2-C5-Cl6 -64°; hydrogen bond O4-H···N1 2.23 Å | 0.00 |
| 2 | H7-N1-C2-C3 73°; N1-C2-C3-O4 56°; C2-C3-O4-H12 -39°; N1-C2-C5-Cl6 -61°; hydrogen bond O4-H···N1 2.21 Å | 2.13 |
| 3 | H7-N1-C2-C3 78°; N1-C2-C3-O4 57°; C2-C3-O4-H12 -43°; N1-C2-C5-Cl6 57°; hydrogen bond O4-H···N1 2.23 Å | 2.50 |
| 4 | H7-N1-C2-C3 174°; N1-C2-C3-O4 -56°; C2-C3-O4-H12 44°; N1-C2-C5-Cl6 -172°; hydrogen bond O4-H···N1 2.26 Å | 6.10 |
| 5 | H7-N1-C2-C3 75°; N1-C2-C3-O4 178°; C2-C3-O4-H12 177°; N1-C2-C5-Cl6 58° | 8.18 |

14
N[C@H](CO)CCl conformer 1, 0.00 kJ/mol
N 1.208 -0.756 0.243
C 0.222 0.321 0.308
C -1.091 -0.295 0.782
O -1.482 -1.364 -0.050
C 0.036 0.921 -1.069
Cl 1.545 1.694 -1.646
H 2.032 -0.444 -0.254
H 1.505 -1.015 1.175
H 0.504 1.124 0.999
H -1.891 0.445 0.764
H -0.966 -0.630 1.818
H -0.671 -1.858 -0.222
H -0.228 0.159 -1.794
H -0.724 1.696 -1.053

14
N[C@H](CO)CCl conformer 2, 2.13 kJ/mol
N 1.013 -0.850 -0.590
C -0.200 -0.323 0.021
C -0.607 0.917 -0.764
O -0.762 0.614 -2.130
C -0.078 0.018 1.496
Cl 0.342 -1.424 2.462
H 1.804 -0.257 -0.367
H 1.224 -1.769 -0.224
H -0.980 -1.076 -0.104
H 0.153 1.697 -0.620
H -1.559 1.303 -0.404
H -0.045 0.003 -2.337
H 0.710 0.749 1.667
H -1.015 0.399 1.894

14
N[C@H](CO)CCl conformer 3, 2.50 kJ/mol
N 1.271 -0.702 0.177
C 0.031 0.025 0.420
C -1.069 -0.653 -0.386
O -1.163 -2.015 -0.038
C 0.101 1.524 0.170
Cl 0.613 1.904 -1.503
H 1.655 -0.434 -0.723
H 1.967 -0.489 0.877
H -0.218 -0.101 1.477
H -0.865 -0.531 -1.455
H -2.033 -0.193 -0.170
H -0.251 -2.324 0.018
H 0.831 1.995 0.823
H -0.869 1.993 0.314

14
N[C@H](CO)CCl conformer 4, 6.10 kJ/mol
N -1.027 -0.967 -0.505
C 0.209 -0.456 0.094
C -0.195 0.509 1.200
O -1.025 1.537 0.704
C 0.990 0.242 -1.004
Cl 2.611 0.711 -0.431
H -0.828 -1.544 -1.312
H -1.518 -1.552 0.159
H 0.840 -1.240 0.526
H 0.686 0.980 1.631
H -0.702 -0.055 1.992
H -1.661 1.103 0.125
H 0.481 1.147 -1.321
H 1.139 -0.416 -1.856

**N[C@H](CO)COC(F)(F)F**

| conformer | shape | energy above the lowest (kJ/mol) |
| --- | --- | --- |
| 1 | H11-N1-C2-C3 168°; N1-C2-C3-O4 -56°; C2-C3-O4-H16 43°; N1-C2-C5-O6 -63°; C2-C5-O6-C7 178°; hydrogen bond O4-H···N1 2.25 Å | 0.00 |
| 2 | H11-N1-C2-C3 167°; N1-C2-C3-O4 -55°; C2-C3-O4-H16 43°; N1-C2-C5-O6 -58°; C2-C5-O6-C7 -101°; hydrogen bond O4-H···N1 2.23 Å | 2.90 |
| 3 | H11-N1-C2-C3 78°; N1-C2-C3-O4 57°; C2-C3-O4-H16 -45°; N1-C2-C5-O6 58°; C2-C5-O6-C7 -177°; hydrogen bond O4-H···N1 2.25 Å | 3.00 |
| 4 | H11-N1-C2-C3 57°; N1-C2-C3-O4 -65°; C2-C3-O4-H16 170°; N1-C2-C5-O6 -62°; C2-C5-O6-C7 176° | 6.67 |
| 5 | H11-N1-C2-C3 -74°; N1-C2-C3-O4 -57°; C2-C3-O4-H16 -175°; N1-C2-C5-O6 -176°; C2-C5-O6-C7 -177° | 8.14 |

18
N[C@H](CO)COC(F)(F)F conformer 1, 0.00 kJ/mol
N 1.274 -1.139 -0.458
C 0.024 -0.934 0.271
C -1.029 -1.839 -0.353
O -1.159 -1.595 -1.736
C -0.390 0.512 0.142
O 0.645 1.293 0.773
C 0.472 2.618 0.715
F 1.480 3.197 1.343
F -0.667 3.011 1.296
F 0.440 3.078 -0.540
H 1.946 -0.426 -0.207
H 1.683 -2.031 -0.209
H 0.103 -1.169 1.339
H -0.752 -2.882 -0.162
H -2.004 -1.665 0.101
H -0.257 -1.511 -2.066
H -0.474 0.799 -0.904
H -1.334 0.686 0.655

18
N[C@H](CO)COC(F)(F)F conformer 2, 2.90 kJ/mol
N 0.498 -0.848 1.462
C 0.689 -0.086 0.229
C 1.679 1.034 0.527
O 1.248 1.819 1.617
C -0.642 0.506 -0.185
O -1.628 -0.536 -0.364
C -1.862 -0.899 -1.627
F -2.385 0.091 -2.358
F -2.716 -1.906 -1.622
F -0.752 -1.294 -2.269
H -0.304 -1.459 1.376
H 1.301 -1.437 1.640
H 1.079 -0.689 -0.597
H 2.661 0.592 0.727
H 1.781 1.697 -0.332
H 0.930 1.187 2.273
H -1.034 1.141 0.603
H -0.545 1.087 -1.100

18
N[C@H](CO)COC(F)(F)F conformer 3, 3.00 kJ/mol
N -1.716 0.534 0.557
C -0.882 -0.581 0.117
C -0.262 -1.211 1.357
O -1.268 -1.623 2.253
C 0.159 -0.211 -0.922
O 0.981 0.824 -0.349
C 1.925 1.317 -1.158
F 2.804 0.387 -1.547
F 2.579 2.261 -0.507
F 1.416 1.852 -2.274
H -1.135 1.334 0.774
H -2.366 0.817 -0.163
H -1.538 -1.326 -0.337
H 0.314 -2.095 1.085
H 0.417 -0.493 1.828
H -1.896 -0.892 2.283
H 0.786 -1.067 -1.175
H -0.317 0.173 -1.823

18
N[C@H](CO)COC(F)(F)F conformer 4, 6.67 kJ/mol
N -0.091 0.146 -1.897
C 0.502 -0.472 -0.723
C 0.177 -1.950 -0.718
O -1.234 -2.077 -0.576
C 0.075 0.155 0.593
O 0.519 1.525 0.548
C 0.154 2.278 1.587
F 0.651 3.491 1.419
F 0.604 1.800 2.754
F -1.175 2.385 1.708
H -1.090 -0.018 -1.892
H 0.053 1.146 -1.872
H 1.587 -0.374 -0.801
H 0.513 -2.381 -1.662
H 0.693 -2.445 0.109
H -1.477 -2.991 -0.722
H -1.007 0.126 0.702
H 0.547 -0.342 1.441